**Isomers, calculated (isolated molecules, 298.15 K)**

C12H19F3O2 (±1.1 kJ/mol):

| isomer | relative enthalpy (kJ/mol) |
| --- | --- |
| O[C@@H]1CCC[C@H]2CC[C@@H](OC(F)(F)F)C[C@@H]2C1 | 0.0 |
| O[C@@H]1CCC[C@@H]2CC[C@@H](OC(F)(F)F)C[C@@H]2C1 | 1.7 |
| O[C@@H]1CCC[C@@H]2CC[C@H](OC(F)(F)F)C[C@H]2C1 | 3.4 |
| O[C@@H]1CCC[C@@H]2CC[C@H](OC(F)(F)F)C[C@@H]2C1 | 16.0 |

C10H16N2 (±0.9 kJ/mol):

| isomer | relative enthalpy (kJ/mol) |
| --- | --- |
| N#C[C@@H]1CC[C@@H](N)[C@H](C2CC2)C1 | 0.0 |
| N#C[C@@H]1CC[C@@H](N)[C@@H](C2CC2)C1 | 1.4 |
| N#C[C@@H]1CC[C@H](N)[C@H](C2CC2)C1 | 4.1 |
| N#C[C@@H]1CC[C@H](N)[C@@H](C2CC2)C1 | 7.2 |

C11H16O (±0.9 kJ/mol):

| isomer | relative enthalpy (kJ/mol) |
| --- | --- |
| C=CC/C=C/[C@@H](OC=C)C1CC1 | 0.0 |
| C=CC/C=C\[C@@H](OC=C)C1CC1 | 2.9 |

C8H12O2 (±0.8 kJ/mol):

| isomer | relative enthalpy (kJ/mol) |
| --- | --- |
| C=CC/C=C/[C@@H](O)C(C)=O | 0.0 |
| C=CC/C=C\[C@@H](O)C(C)=O | 4.4 |

C6H9NO3 (±0.8 kJ/mol):

| isomer | relative enthalpy (kJ/mol) |
| --- | --- |
| COC(=O)/C=N/CC(C)=O | 0.0 |
| COC(=O)/C=N\CC(C)=O | 1.8 |

C7H11NO3 (±0.9 kJ/mol):

| isomer | relative enthalpy (kJ/mol) |
| --- | --- |
| CC(=O)CC[C@@H](N=O)[C@@H]1CO1 | 0.0 |
| CC(=O)CC[C@@H](N=O)[C@H]1CO1 | 4.7 |

C9H19NO3S2 (±3 kJ/mol):

| isomer | relative enthalpy (kJ/mol) |
| --- | --- |
| CC(C)(C)[C@@H](CS(C)(=O)=O)C(=O)NCS | 0.0 |
| CS[C@@H](CC(C)C)C(=O)NCS(C)(=O)=O | 14.7 |

C11H13NO2 (±1 kJ/mol):

| isomer | relative enthalpy (kJ/mol) |
| --- | --- |
| CC(=O)OC/N=C/c1ccc(C)cc1 | 0.0 |
| CC(=O)OC/N=C\c1ccc(C)cc1 | 21.9 |